Isomers (computed, gas phase, 298.15 K)

C15H13Cl (±3 kJ/mol):

{"isomer": "CC#C[C@@H]1C=C[C@H](c2ccc(Cl)cc2)C=C1", "delta_h_relative_to_the_lowest_isomer_listed_kj_per_mol": 220}
{"isomer": "Clc1ccc([C@H]2C[C@@H]2c2ccccc2)cc1", "delta_h_relative_to_the_lowest_isomer_listed_kj_per_mol": 49}
{"isomer": "Clc1ccc(C/C=C/c2ccccc2)cc1", "delta_h_relative_to_the_lowest_isomer_listed_kj_per_mol": 21}
{"isomer": "C=Cc1cccc(Cc2ccc(Cl)cc2)c1", "delta_h_relative_to_the_lowest_isomer_listed_kj_per_mol": 21}
{"isomer": "Clc1ccc(/C=C/Cc2ccccc2)cc1", "delta_h_relative_to_the_lowest_isomer_listed_kj_per_mol": 21}
{"isomer": "Cc1cccc(/C=C/c2ccc(Cl)cc2)c1", "delta_h_relative_to_the_lowest_isomer_listed_kj_per_mol": 0}

C9H11BFNO3 (±3 kJ/mol):

{"isomer": "N=C(CB(O)O)OCc1ccc(F)cc1", "delta_h_relative_to_the_lowest_isomer_listed_kj_per_mol": 80}
{"isomer": "O=C(Cc1ccc(F)cc1)NCB(O)O", "delta_h_relative_to_the_lowest_isomer_listed_kj_per_mol": 20}
{"isomer": "O=C(CB(O)O)NCc1ccc(F)cc1", "delta_h_relative_to_the_lowest_isomer_listed_kj_per_mol": 0}

C5H9NO2 (±0.8 kJ/mol):

{"isomer": "NC[C@H](C=O)[C@H]1CO1", "delta_h_relative_to_the_lowest_isomer_listed_kj_per_mol": 1}
{"isomer": "NC[C@H](C=O)[C@@H]1CO1", "delta_h_relative_to_the_lowest_isomer_listed_kj_per_mol": 0}